Torsional profiles (calculated, isolated molecules, the rest relaxed at each angle, atoms numbered as in the SMILES, hydrogens last, ±0.1 kcal/mol):

O=c1ccn(CF)cc1:

C4-N5-C6-F7 angle (degrees)  energy (kcal/mol)
-165                         4.4
-150                         3.2
-135                         2.1
-120                         1.2
-105                         0.4
-90                          0.0
-75                          0.2
-60                          1.0
-45                          2.5
-30                          4.0
-15                          5.1
0                            5.5
15                           5.1
30                           4.0
45                           2.5
60                           1.0
75                           0.2
90                           0.0
105                          0.4
120                          1.2
135                          2.1
150                          3.2
165                          4.4
180                          5.5

C=C/C=C/C#N:

C1-C2-C3-C4 angle (degrees)  energy (kcal/mol)
-165                         0.4
-150                         1.7
-135                         3.6
-120                         5.6
-105                         6.7
-90                          6.5
-75                          5.4
-60                          4.2
-45                          3.3
-30                          3.0
-15                          3.3
0                            3.5
15                           3.3
30                           3.0
45                           3.3
60                           4.2
75                           5.4
90                           6.5
105                          6.7
120                          5.6
135                          3.6
150                          1.7
165                          0.4
180                          0.0

N#C[C@@H](Br)CO:

C2-C3-C5-O6 angle (degrees)  energy (kcal/mol)
-165                         1.2
-150                         3.6
-135                         6.0
-120                         7.1
-105                         6.1
-90                          4.1
-75                          2.3
-60                          1.5
-45                          2.0
-30                          3.7
-15                          5.6
0                            6.6
15                           5.9
30                           4.2
45                           2.6
60                           2.0
75                           2.6
90                           4.0
105                          5.3
120                          5.3
135                          3.9
150                          1.8
165                          0.3
180                          0.0